## Computed conformers (gas phase, atoms numbered as in the SMILES, hydrogens last, machine-learned potential, ±0.1 kcal/mol)

### Nc1ccc([C@@H]2CCC=C2CF)cc1

conformer  shape                                                      ΔE (kcal/mol)
1          H15-N1-C2-C3 27°; C4-C5-C6-C7 52°; C9-C10-C11-F12 126°     0.00
2          H15-N1-C2-C3 155°; C4-C5-C6-C7 -117°; C9-C10-C11-F12 0°    0.07
3          H15-N1-C2-C3 28°; C4-C5-C6-C7 68°; C9-C10-C11-F12 -106°    1.51
4          H15-N1-C2-C3 156°; C4-C5-C6-C7 -98°; C9-C10-C11-F12 -116°  1.87

### OB(O)CSC1CCCC1

conformer  shape                                                                                        ΔE (kcal/mol)
1          H11-O1-B2-O3 -1°; O1-B2-O3-H12 -177°; O1-B2-C4-S5 164°; B2-C4-S5-C6 -84°; C4-S5-C6-C7 65°    0.00
2          H11-O1-B2-O3 0°; O1-B2-O3-H12 -179°; O1-B2-C4-S5 155°; B2-C4-S5-C6 159°; C4-S5-C6-C7 -71°    0.71
3          H11-O1-B2-O3 -179°; O1-B2-O3-H12 179°; O1-B2-C4-S5 -24°; B2-C4-S5-C6 -66°; C4-S5-C6-C7 178°  2.06
4          H11-O1-B2-O3 0°; O1-B2-O3-H12 0°; O1-B2-C4-S5 175°; B2-C4-S5-C6 -178°; C4-S5-C6-C7 -65°      6.27

### C=CC/C(O)=C\[Si](C)(C)C

conformer  shape                                                                     ΔE (kcal/mol)
1          C1-C2-C3-C4 127°; C2-C3-C4-O5 63°; C3-C4-O5-H16 -179°; C4-C6-Si7-C8 60°   0.00
2          C1-C2-C3-C4 -118°; C2-C3-C4-O5 74°; C3-C4-O5-H16 -177°; C4-C6-Si7-C8 55°  0.28
3          C1-C2-C3-C4 9°; C2-C3-C4-O5 76°; C3-C4-O5-H16 -179°; C4-C6-Si7-C8 173°    0.45
4          C1-C2-C3-C4 14°; C2-C3-C4-O5 65°; C3-C4-O5-H16 -15°; C4-C6-Si7-C8 176°    1.19

### CC#C[C@@H](CB(O)O)C(=O)O

conformer  shape                                                                                                                         ΔE (kcal/mol)
1          C3-C4-C5-B6 48°; C4-C5-B6-O7 -132°; C5-B6-O7-H18 -177°; C5-B6-O8-H19 -1°; C3-C4-C9-O10 -92°; hydrogen bond O8-H···O10 1.85 Å  0.00
2          C3-C4-C5-B6 -60°; C4-C5-B6-O7 31°; C5-B6-O7-H18 2°; C5-B6-O8-H19 -177°; C3-C4-C9-O10 127°                                     1.87
3          C3-C4-C5-B6 -180°; C4-C5-B6-O7 33°; C5-B6-O7-H18 -179°; C5-B6-O8-H19 -178°; C3-C4-C9-O10 -128°                                4.79

### CC(C)CC(C)(C)S(C)(=O)=O

conformer  shape                                                  ΔE (kcal/mol)
1          C1-C2-C4-C5 174°; C2-C4-C5-C6 85°; C4-C5-S8-C9 -58°    0.00
2          C1-C2-C4-C5 -141°; C2-C4-C5-C6 71°; C4-C5-S8-C9 -177°  0.29
3          C1-C2-C4-C5 145°; C2-C4-C5-C6 49°; C4-C5-S8-C9 -168°   0.50
4          C1-C2-C4-C5 -94°; C2-C4-C5-C6 171°; C4-C5-S8-C9 -54°   0.70
5          C1-C2-C4-C5 67°; C2-C4-C5-C6 -71°; C4-C5-S8-C9 -82°    1.77

### C=C[C@@H](O/C=C/N(C)C)c1ccc([N+](=O)[O-])cc1

conformer  shape                                                                                          ΔE (kcal/mol)
1          C1-C2-C3-O4 -130°; C2-C3-O4-C5 -165°; C3-O4-C5-C6 0°; C5-C6-N7-C8 136°; C2-C3-C10-C11 91°      0.00
2          C1-C2-C3-O4 126°; C2-C3-O4-C5 -167°; C3-O4-C5-C6 -1°; C5-C6-N7-C8 5°; C2-C3-C10-C11 -93°       0.05
3          C1-C2-C3-O4 -131°; C2-C3-O4-C5 -167°; C3-O4-C5-C6 -141°; C5-C6-N7-C8 -9°; C2-C3-C10-C11 96°    0.18
4          C1-C2-C3-O4 125°; C2-C3-O4-C5 -170°; C3-O4-C5-C6 -142°; C5-C6-N7-C8 -142°; C2-C3-C10-C11 -87°  0.46
5          C1-C2-C3-O4 -1°; C2-C3-O4-C5 -171°; C3-O4-C5-C6 137°; C5-C6-N7-C8 -138°; C2-C3-C10-C11 103°    0.53